Reaction energies, computed (gas phase, 298.15 K, from a machine-learned potential, ±3 kJ/mol)

reaction: type | ΔH (kJ/mol)
- Cc1cccnc1CN + chlorine, ClCl = Cc1c(Cl)ccnc1CN + hydrogen chloride, Cl: chlorination of the aromatic ring | -121.5
- Cc1cccnc1CN + chlorine, ClCl = NCc1ncccc1CCl + hydrogen chloride, Cl: chlorination of a saturated carbon | -113.8
- Cc1cccnc1CN + chlorine, ClCl = Cc1cc(Cl)cnc1CN + hydrogen chloride, Cl: chlorination of the aromatic ring | -120.0
- Cc1cccnc1CN + nitric acid, O[N+](=O)[O-] = Cc1c([N+](=O)[O-])ccnc1CN + water, O: nitration of the aromatic ring with nitric acid | -108.4
- C[Si](C)(C)c1c(C(F)F)ccc2cccnc12 + nitric acid, O[N+](=O)[O-] = C[Si](C)(C)c1c(C(F)F)ccc2ccc([N+](=O)[O-])nc12 + water, O: nitration of the aromatic ring with nitric acid | -124.5
- C[Si](C)(C)c1c(C(F)F)ccc2cccnc12 + methane, C = Cc1ccc2cccnc2c1[Si](C)(C)C + FCF: exchange of groups with methane | 25.0
- C[Si](C)(C)c1c(C(F)F)ccc2cccnc12 + nitric acid, O[N+](=O)[O-] = C[Si](C)(C)c1c(C(F)F)cc([N+](=O)[O-])c2cccnc12 + water, O: nitration of the aromatic ring with nitric acid | -108.1
- C[Si](C)(C)c1c(C(F)F)ccc2cccnc12 + chlorine, ClCl = C[Si](C)(C)c1c(C(F)(F)Cl)ccc2cccnc12 + hydrogen chloride, Cl: chlorination of a saturated carbon | -109.0